Enthalpies of isomers, computed (gas phase, 298.15 K)

C13H22O (±1 kJ/mol):

isomer,ΔH relative to the lowest isomer listed (kJ/mol)
C1CC[C@H]2C[C@H]3CCCO[C@H]3[C@H]2CC1,16
C1CC[C@H]2C[C@@H]3CCCO[C@H]3[C@H]2CC1,8
C1CC[C@H]2C[C@H]3CCCO[C@H]3[C@@H]2CC1,1
C1CC[C@H]2C[C@H]3CCCO[C@@H]3[C@H]2CC1,0

C8H13NO3 (±0.9 kJ/mol):

isomer,ΔH relative to the lowest isomer listed (kJ/mol)
C=C(CCO)CO/C=C\C(N)=O,4
C=C(CCO)CO/C=C/C(N)=O,0

C14H17N7O2 (±4 kJ/mol):

isomer,ΔH relative to the lowest isomer listed (kJ/mol)
O=C(Cc1ccnc2ncnnc12)[C@H]1N[C@H](CO)N[C@H]2NC[C@H]21,194
CC(=O)N[C@H]1CC[C@@H](CNc2ccnnn2)c2c1cnnc2O,108
C[C@H](O)N(C)c1nnn(CCOc2cnc3cccnc3c2)n1,90
CC(=O)N[C@H](c1ccc(C)nn1)c1ncc(NN)cc1C(N)=O,0